Computed tautomers (gas phase, 298.15 K, ±0.8 kcal/mol):

| tautomer A | tautomer B | ΔH (A to B) (kcal/mol) | ΔG (A to B) (kcal/mol) |
| --- | --- | --- | --- |
| C=C1C=NNC(C(=O)N(c2cccc(OCC)c2)P(C)C)=N1 | CCOc1cccc(N(C(=O)c2nncc(C)n2)P(C)C)c1 | -6.8 | -7.9 |
| C=C1C=NN=C(C(=O)N(c2cccc(OCC)c2)P(C)C)N1 | CCOc1cccc(N(C(=O)c2nncc(C)n2)P(C)C)c1 | -11.9 | -12.9 |
| CCOc1cccc(NS(=O)(=O)c2nn[nH]n2)c1 | CCOc1cccc(NS(=O)(=O)c2nnn[nH]2)c1 | -2.0 | -2.1 |
| CCOc1cccc(N=c2ccnn[nH]2)c1 | CCOc1cccc(Nc2ccnnn2)c1 | -6.0 | -6.0 |
| CCOc1cccc(N=c2cc[nH]nn2)c1 | CCOc1cccc(Nc2ccnnn2)c1 | -12.9 | -12.4 |